## Computed conformers (gas phase, atoms numbered as in the SMILES, hydrogens last, from a machine-learned potential, ±0.4 kJ/mol)

### CSc1cc(C(N)=O)n[nH]1

conformer: shape, relative energy (kJ/mol)
1: C1-S2-C3-C4 9°; C4-C5-C6-N7 -179°; C5-C6-N7-H15 -178°, 0.00
2: C1-S2-C3-C4 -88°; C4-C5-C6-N7 -20°; C5-C6-N7-H15 -172°, 22.42

### CSc1cc(C2CC2)[nH]n1

1: C1-S2-C3-C4 -180°; C4-C5-C6-C7 -112°, 0.00
2: C1-S2-C3-C4 -178°; C4-C5-C6-C7 125°, 0.44
3: C1-S2-C3-C4 180°; C4-C5-C6-C7 67°, 0.94
4: C1-S2-C3-C4 -55°; C4-C5-C6-C7 -124°, 8.77

### CSc1cc(NC(C)=O)n[nH]1

1: C1-S2-C3-C4 -3°; C4-C5-N6-C7 0°; C5-N6-C7-C8 -180°, 0.00
2: C1-S2-C3-C4 84°; C4-C5-N6-C7 14°; C5-N6-C7-C8 -2°, 11.84
3: C1-S2-C3-C4 -85°; C4-C5-N6-C7 -3°; C5-N6-C7-C8 1°, 11.92
4: C1-S2-C3-C4 -82°; C4-C5-N6-C7 -177°; C5-N6-C7-C8 0°, 12.45

### CSc1cc([S@@](C)=O)[nH]n1

1: C1-S2-C3-C4 178°; C4-C5-S6-C7 72°, 0.00
2: C1-S2-C3-C4 -179°; C4-C5-S6-C7 -59°, 13.90
3: C1-S2-C3-C4 -178°; C4-C5-S6-C7 -44°, 13.97
4: C1-S2-C3-C4 179°; C4-C5-S6-C7 -75°, 14.11

### CSc1cc(SC)[nH]n1

1: C1-S2-C3-C4 -177°; C4-C5-S6-C7 -85°, 0.00
2: C1-S2-C3-C4 -179°; C4-C5-S6-C7 24°, 3.26

### C[Si](C)(C)c1cc(Br)n[nH]1

1: C1-Si2-C5-C6 -59°, 0.00
2: C1-Si2-C5-C6 0°, 0.81